Calculated electron affinities of radicals (isolated molecules, 298.15 K, ±0.5 kcal/mol):

radical: anion, electron affinity (kcal/mol)
COC([CH]C(=O)O)(OC)S(C)=O: COC([CH-]C(=O)O)(OC)S(C)=O, 56.7
[CH2]S(=O)C(CC(=O)O)(OC)OC: [CH2-]S(=O)C(CC(=O)O)(OC)OC, 57.1
COC(CC([O])=O)(OC)S(C)=O: COC(CC(=O)[O-])(OC)S(C)=O, 89.7